**Conformers, calculated (gas phase, atoms numbered as in the SMILES, hydrogens last, ±0.004 eV)**

N#C[C@H](CB(O)O)C(N)=O:

| conformer | shape | relative energy (eV) |
| --- | --- | --- |
| 1 | C2-C3-C4-B5 -66°; C3-C4-B5-O6 -64°; C4-B5-O6-H14 0°; C4-B5-O7-H15 179°; C2-C3-C8-N9 -34°; hydrogen bond O6-H···O10 1.95 Å | 0.000 |
| 2 | C2-C3-C4-B5 70°; C3-C4-B5-O6 16°; C4-B5-O6-H14 179°; C4-B5-O7-H15 2°; C2-C3-C8-N9 -10° | 0.065 |
| 3 | C2-C3-C4-B5 -65°; C3-C4-B5-O6 -1°; C4-B5-O6-H14 -180°; C4-B5-O7-H15 179°; C2-C3-C8-N9 -18° | 0.162 |

N#C[C@H](CB(O)O)C1CC1:

| conformer | shape | relative energy (eV) |
| --- | --- | --- |
| 1 | C2-C3-C4-B5 57°; C3-C4-B5-O6 -44°; C4-B5-O6-H14 0°; C4-B5-O7-H15 177°; C2-C3-C8-C9 -151° | 0.000 |
| 2 | C2-C3-C4-B5 167°; C3-C4-B5-O6 -42°; C4-B5-O6-H14 -177°; C4-B5-O7-H15 -3°; C2-C3-C8-C9 -150° | 0.048 |
| 3 | C2-C3-C4-B5 59°; C3-C4-B5-O6 -42°; C4-B5-O6-H14 -1°; C4-B5-O7-H15 -2°; C2-C3-C8-C9 -32° | 0.136 |
| 4 | C2-C3-C4-B5 169°; C3-C4-B5-O6 164°; C4-B5-O6-H14 177°; C4-B5-O7-H15 -177°; C2-C3-C8-C9 -31° | 0.150 |
| 5 | C2-C3-C4-B5 -58°; C3-C4-B5-O6 167°; C4-B5-O6-H14 178°; C4-B5-O7-H15 176°; C2-C3-C8-C9 -152° | 0.187 |

N#C[C@H](CB(O)O)C1CCC1:

| conformer | shape | relative energy (eV) |
| --- | --- | --- |
| 1 | C2-C3-C4-B5 -61°; C3-C4-B5-O6 -135°; C4-B5-O6-H15 -177°; C4-B5-O7-H16 0°; C2-C3-C8-C9 -171° | 0.000 |
| 2 | C2-C3-C4-B5 173°; C3-C4-B5-O6 -36°; C4-B5-O6-H15 0°; C4-B5-O7-H16 177°; C2-C3-C8-C9 -50° | 0.117 |
| 3 | C2-C3-C4-B5 61°; C3-C4-B5-O6 28°; C4-B5-O6-H15 -178°; C4-B5-O7-H16 -178°; C2-C3-C8-C9 51° | 0.212 |

N#C[C@H](CB(O)O)OC(F)(F)F:

| conformer | shape | relative energy (eV) |
| --- | --- | --- |
| 1 | C2-C3-C4-B5 -63°; C3-C4-B5-O6 152°; C4-B5-O6-H16 178°; C4-B5-O7-H17 -1°; C2-C3-O8-C9 -88°; hydrogen bond O7-H···O8 2.10 Å | 0.000 |
| 2 | C2-C3-C4-B5 66°; C3-C4-B5-O6 23°; C4-B5-O6-H16 180°; C4-B5-O7-H17 4°; C2-C3-O8-C9 -89° | 0.004 |
| 3 | C2-C3-C4-B5 174°; C3-C4-B5-O6 -36°; C4-B5-O6-H16 -179°; C4-B5-O7-H17 -4°; C2-C3-O8-C9 -86° | 0.008 |

N#C[C@H](CB(O)O)c1ccc(Cl)cc1:

| conformer | shape | relative energy (eV) |
| --- | --- | --- |
| 1 | C2-C3-C4-B5 -61°; C3-C4-B5-O6 -133°; C4-B5-O6-H18 -177°; C4-B5-O7-H19 0°; C2-C3-C8-C9 -155° | 0.000 |
| 2 | C2-C3-C4-B5 -61°; C3-C4-B5-O6 0°; C4-B5-O6-H18 178°; C4-B5-O7-H19 0°; C2-C3-C8-C9 18° | 0.109 |
| 3 | C2-C3-C4-B5 175°; C3-C4-B5-O6 -60°; C4-B5-O6-H18 -4°; C4-B5-O7-H19 179°; C2-C3-C8-C9 39° | 0.122 |

N#C[C@H](CBr)B(O)O:

| conformer | shape | relative energy (eV) |
| --- | --- | --- |
| 1 | C2-C3-C4-Br5 -65°; C2-C3-B6-O7 -2°; C3-B6-O7-H12 4°; C3-B6-O8-H13 -179° | 0.000 |
| 2 | C2-C3-C4-Br5 64°; C2-C3-B6-O7 -8°; C3-B6-O7-H12 3°; C3-B6-O8-H13 179° | 0.016 |
| 3 | C2-C3-C4-Br5 -179°; C2-C3-B6-O7 -133°; C3-B6-O7-H12 -179°; C3-B6-O8-H13 -7° | 0.126 |
| 4 | C2-C3-C4-Br5 177°; C2-C3-B6-O7 -101°; C3-B6-O7-H12 178°; C3-B6-O8-H13 180° | 0.178 |